Bond dissociation enthalpies of N#CCOCCN (computed, isolated molecules, 298.15 K, from a machine-learned potential, ±0.019 eV):

{"bond": "C-C", "radicals_formed": "[C]#N + [CH2]OCCN", "bond_dissociation_enthalpy_ev": 4.947}
{"bond": "C-O", "radicals_formed": "[CH2]C#N + NCC[O]", "bond_dissociation_enthalpy_ev": 3.282}
{"bond": "C-O", "radicals_formed": "N#CC[O] + [CH2]CN", "bond_dissociation_enthalpy_ev": 3.897}
{"bond": "C-C", "radicals_formed": "[CH2]OCC#N + [CH2]N", "bond_dissociation_enthalpy_ev": 3.569}
{"bond": "C-N", "radicals_formed": "[CH2]COCC#N + [NH2]", "bond_dissociation_enthalpy_ev": 3.791}
{"bond": "C-H", "radicals_formed": "N#C[CH]OCCN + [H]", "bond_dissociation_enthalpy_ev": 3.815}
{"bond": "C-H", "radicals_formed": "N#CCO[CH]CN + [H]", "bond_dissociation_enthalpy_ev": 4.210}
{"bond": "C-H", "radicals_formed": "N#CCOC[CH]N + [H]", "bond_dissociation_enthalpy_ev": 3.988}
{"bond": "N-H", "radicals_formed": "N#CCOCC[NH] + [H]", "bond_dissociation_enthalpy_ev": 4.396}